## Bond strengths of C=C(CO)C1CC1 (computed, isolated molecules, 298.15 K, from a machine-learned potential, ±1.8 kJ/mol)

bond: radicals formed; bond dissociation enthalpy (kJ/mol)
C-H: [CH]=C(CO)C1CC1 + [H] (hydrogen atom); 469
C-C: C=[C]CO + [CH]1CC1; 456
C-H: C=C(CO)C1[CH]C1 + [H] (hydrogen atom); 454
O-H: C=C(C[O])C1CC1 + [H] (hydrogen atom); 440
C-H: C=C(CO)[C]1CC1 + [H] (hydrogen atom); 403
C-C: C=[C]C1CC1 + [CH2]O; 394
C-H: C=C([CH]O)C1CC1 + [H] (hydrogen atom); 342
C-O: [CH2]C(=C)C1CC1 + [OH] (hydroxyl radical); 339